# Geometry and vibrations, calculated (isolated molecules, Å, at the energy minimum)

## CC(=O)O/C=C/[C@H](C=O)C1CCC1, C10H14O3

27
CC(=O)O/C=C/[C@H](C=O)C1CCC1
C 0.885 1.355 1.094
C 0.003 2.536 -0.945
H 1.160 -0.004 -1.405
H 0.505 1.301 4.171
C 0.642 2.409 2.197
C 1.059 1.345 3.236
H -0.259 -0.101 2.249
C -0.070 1.293 -0.080
H 0.010 -4.377 -2.635
O 0.840 3.397 -0.830
O -0.443 -1.916 -1.972
H -1.102 1.236 0.289
H 2.123 1.406 3.457
O -2.454 -2.843 -1.518
H 1.911 1.430 0.731
H -0.420 2.645 2.279
C 0.181 0.096 -0.951
H -0.771 2.601 -1.732
C -0.926 -3.964 -3.005
C 0.769 0.259 2.176
H -1.682 -4.739 -3.068
H 1.438 -0.596 2.113
H 1.210 3.333 2.141
H -0.734 -3.544 -3.990
H -1.736 -0.835 -0.749
C -1.398 -2.883 -2.085
C -0.740 -0.837 -1.166

Vibrational wavenumbers, cm⁻¹: 24, 40, 63, 71, 78, 95, 119, 138, 143, 222, 267, 271, 316, 362, 426, 463, 529, 595, 604, 656, 705, 783, 808, 848, 887, 916, 935, 938, 963, 970, 983, 1009, 1028, 1067, 1072, 1098, 1138, 1155, 1189, 1205, 1224, 1254, 1258, 1260, 1262, 1273, 1288, 1305, 1312, 1349, 1394, 1411, 1420, 1480, 1483, 1487, 1491, 1518, 1720, 1777, 1819, 2921, 3005, 3049, 3051, 3067, 3068, 3070, 3115, 3127, 3138, 3142, 3167, 3186, 3222
Zero-point energy: 6.093 eV
Entropy at 298.15 K (vibrations below 60 cm^-1 counted as 60): 506.7 J/(mol K)
Rotational constants (GHz): 1.420, 0.334, 0.290

## CC(=O)O/C=C/C(C=O)C=O, C7H8O4

19
CC(=O)O/C=C/C(C=O)C=O
H -1.937 2.397 0.001
C -0.361 -2.578 0.800
O -0.065 -1.595 -0.102
H -0.634 -4.678 0.834
H 0.284 2.157 1.094
H 0.684 -4.113 -0.221
H 1.509 3.948 -0.212
H -0.982 -3.907 -0.738
O -0.603 -2.364 1.954
H -0.196 -0.202 1.436
C -0.021 -0.306 0.376
C -0.327 -3.914 0.130
C 0.239 0.694 -0.459
C 0.267 2.118 -0.002
O 2.320 2.406 -1.214
C -1.014 2.816 -0.435
H 0.420 0.499 -1.507
C 1.466 2.891 -0.518
O -1.047 3.732 -1.217

Vibrational wavenumbers, cm⁻¹: 26, 49, 70, 81, 83, 97, 118, 195, 232, 268, 305, 379, 430, 489, 595, 636, 648, 697, 825, 848, 898, 934, 970, 1010, 1043, 1062, 1072, 1150, 1163, 1240, 1258, 1274, 1316, 1358, 1411, 1413, 1421, 1480, 1487, 1726, 1772, 1788, 1822, 2950, 2974, 3022, 3068, 3144, 3186, 3199, 3217
Zero-point energy: 3.837 eV
Entropy at 298.15 K (vibrations below 60 cm^-1 counted as 60): 468.8 J/(mol K)
Rotational constants (GHz): 2.408, 0.432, 0.400

## CC(=O)O/C=C/[C@H](C=O)CC#N, C8H9NO3

21
CC(=O)O/C=C/[C@H](C=O)CC#N
H 1.197 -0.120 -1.021
C 0.650 -0.253 -0.095
H 0.402 -1.369 1.687
C -1.716 2.395 -0.282
H -2.531 2.800 -2.192
O -2.214 2.355 0.807
C 2.460 -1.037 1.366
H 1.469 -3.482 0.832
C -0.256 -3.108 -0.288
N -1.328 -3.388 -0.619
H -0.972 0.485 1.087
C -0.370 0.549 0.192
O 3.426 -1.737 1.201
H -2.727 4.109 -1.005
C 1.079 -1.355 0.827
H 2.528 -0.085 1.919
O -0.735 1.533 -0.692
H 1.751 -2.714 -0.713
C -2.053 3.349 -1.382
H -1.146 3.799 -1.776
C 1.085 -2.727 0.149

Vibrational wavenumbers, cm⁻¹: 25, 40, 62, 79, 89, 93, 118, 146, 230, 242, 286, 303, 366, 410, 455, 480, 558, 595, 657, 683, 838, 863, 891, 935, 968, 970, 1007, 1031, 1072, 1096, 1142, 1166, 1220, 1252, 1270, 1294, 1320, 1361, 1375, 1411, 1412, 1472, 1479, 1487, 1726, 1779, 1827, 2300, 2951, 3038, 3068, 3078, 3125, 3144, 3171, 3187, 3218
Zero-point energy: 4.331 eV
Entropy at 298.15 K (vibrations below 60 cm^-1 counted as 60): 487.7 J/(mol K)
Rotational constants (GHz): 1.396, 0.429, 0.356